Geometry, calculated (gas phase, Å, at the energy minimum):

42
C14H23NO2S2
H -2.4024 -1.9594 0.9682
S 1.3013 -3.2151 -0.7904
C -1.4981 -1.4320 -1.7351
H 0.3380 1.7761 4.5292
H 1.6636 3.0628 1.2445
H -2.2940 -2.1738 -1.6466
C 0.2696 -3.2713 -2.2853
N -1.7422 0.1807 0.0812
C 0.1258 3.8130 -0.0390
C -1.1318 1.2105 0.5106
H 0.7201 0.8111 -1.4479
C 0.5825 2.9349 1.1185
C 1.0737 0.5497 1.5902
H 0.3813 -1.1863 -2.7526
S -0.1733 3.2375 2.7258
C -1.0149 -1.0122 -0.3391
H -0.7659 -1.8830 1.6390
C 0.5491 3.0001 -1.2884
C 0.1103 -3.9193 0.3908
C 0.3645 1.4927 0.6218
H 0.0602 -0.8568 -0.3833
H 1.0174 -0.4928 1.2904
H -0.4725 -4.0566 -2.1412
H -1.7758 2.0261 0.8330
C 0.7080 1.8549 3.5115
H 0.5806 4.8004 0.0013
H 2.1336 0.8349 1.6399
H -0.2891 2.8935 -1.9746
H -0.9553 3.9485 -0.0122
C -0.3961 -1.9498 -2.6578
H 0.5490 -3.7580 1.3801
O -1.1823 -3.4062 0.3015
C 1.0040 1.6143 -0.7725
H 1.3508 3.4941 -1.8333
H -0.8233 -2.0781 -3.6563
O 0.5017 0.6156 2.8895
H 0.0193 -4.9857 0.1997
H -1.9400 -0.5512 -2.2038
H 2.0909 1.5852 -0.6621
C -1.3458 -2.0643 0.7275
H 0.9316 -3.5812 -3.0928
H 1.7763 2.0961 3.5199

Structure: C(=N/[C@@H]1CCCSCOC1)/[C@@]12CCC[C@H]1SCOC2

42
C14H23NO2S2
C -0.5769 -2.0836 -1.3594
H -2.2739 1.0748 -3.0405
C 0.3673 0.5986 0.2285
H -3.1875 -1.7265 -3.8569
C 3.8112 1.2025 1.3382
H 2.0148 2.6659 2.4185
H 2.5844 0.8652 3.9562
C 0.4123 1.1042 3.9920
C -0.2416 1.2907 2.6066
C -2.8437 0.1627 -2.8455
S -0.9468 -1.1664 -4.4494
H 0.2478 -3.0414 -3.6734
S 3.2214 -0.5014 1.4819
H -0.8063 -2.5510 -0.4025
C -2.6713 -0.7819 -4.0303
H -0.6858 2.2793 2.4784
H -3.0217 -1.2916 -1.2569
H 4.7259 1.1624 0.7538
H -0.2703 0.6030 4.6751
C -0.8133 -2.7785 -3.6275
C 0.8685 1.0269 1.5835
H -3.1012 -0.3260 -4.9213
C -0.9679 -0.6032 -1.2495
H -2.7912 0.3632 -0.7264
O -1.3064 -2.8227 -2.3226
H -0.4038 -0.0129 -1.9780
C 1.7400 2.2727 1.4321
C -2.4700 -0.3730 -1.4648
H 0.6597 2.0649 4.4414
C 1.6402 -0.1189 2.2726
O 2.9122 2.0449 0.6678
H 1.1819 3.0457 0.9042
H 0.8992 0.9945 -0.6436
H 0.4985 -2.1759 -1.5423
H 1.0389 -1.0210 2.1458
H 4.0306 1.6041 2.3322
H -1.3953 -3.5086 -4.1845
N -0.6020 -0.2106 0.1083
H 1.7514 -0.6118 4.3832
H -1.0249 0.5526 2.4425
H -3.8971 0.4555 -2.8200
C 1.6927 0.2728 3.7526

Structure: C(=N\[C@@H]1CCCSCOC1)/[C@@]12CCC[C@@H]1SCOC2

25
C7H16FN
C -0.2004 0.2501 -1.3495
C -2.4168 -0.1126 -0.4955
H -2.3394 0.7232 0.1965
H 1.4837 -0.5469 2.9909
F 2.7055 1.0437 2.9717
H -0.6103 0.6184 -2.3062
H 3.1271 -0.8218 2.3710
H 1.5438 -0.8186 0.5118
H 2.6077 0.5815 0.3924
C 0.1335 1.4401 -0.4577
C 2.2797 -0.1374 2.3682
H 0.9292 2.0062 -0.9485
H -0.7229 2.1140 -0.3984
H -2.8823 0.2500 -1.4263
C -1.2456 -1.8757 -1.5719
H 0.7160 -0.2918 -1.5910
N -1.1115 -0.7016 -0.7304
H 0.7980 1.9618 1.5133
C 1.7906 0.1420 0.9703
H -0.2482 0.5503 1.4621
H -1.9039 -2.5983 -1.0923
C 0.5734 1.0554 0.9500
H -1.6621 -1.6345 -2.5630
H -0.2703 -2.3389 -1.7151
H -3.0743 -0.8586 -0.0525

Structure: CN(C)CCCCCF

47
C14H28ClN3O
C -0.8886 -2.1470 2.4108
N 0.7126 2.3952 -3.5667
H 2.1538 4.0373 0.4718
H -1.1308 -3.3773 4.1985
H 1.2446 -3.5390 1.7993
H 3.1781 2.2125 -1.5430
H 0.3213 -4.9335 1.1984
H 2.6110 3.2207 -4.0052
H 2.8004 4.6594 -2.1069
H 0.1065 -1.6968 2.5036
C -1.5155 -2.4535 3.7697
H -1.2637 -1.6477 4.4610
H 0.2648 -4.5084 2.9197
C 1.3253 1.1045 -3.2682
H 0.3123 2.3648 -4.4922
C 1.6714 3.4960 -3.5040
C 1.9864 3.9341 -2.0821
H 1.2527 4.3446 -4.0448
H -3.4113 -3.5171 3.5308
C 1.1706 0.7330 -1.7807
H 1.9798 0.0486 -1.5083
C -1.7024 -0.9625 0.2785
C -0.1513 0.0163 -1.4940
N 1.2360 1.8904 -0.8896
C -1.9043 -1.2067 1.7653
N 2.8555 3.4059 0.1024
H -4.0662 -1.1501 2.0966
H 2.3933 1.1170 -3.5207
H 0.3776 2.4174 -1.0193
H -0.1922 0.5513 0.5527
H 2.9666 2.6775 0.7968
H -3.4572 -2.6372 1.3812
C -3.2432 -1.8633 2.1185
O -0.8001 -3.3049 1.5948
H -3.5738 -1.9454 4.2836
Cl -0.2322 -1.4884 -2.4877
H 0.4534 -1.0516 0.2442
H -1.8240 -0.2544 2.3026
H -0.9791 0.6340 -1.8496
H -2.4893 -0.2903 -0.0784
H -1.8207 -1.9058 -0.2530
H 0.8662 0.3329 -3.8824
C -3.0379 -2.4954 3.5116
C 0.3144 -4.1071 1.9036
H 1.1112 4.4400 -1.6593
C 2.3604 2.8060 -1.1251
C -0.3422 -0.3560 -0.0349

Structure: CO[C@@H]1CCC[C@@H]1CC[C@H](Cl)[C@H]1CNCC[C@@H](N)N1

47
C14H28ClN3O
C 0.0544 4.4529 -2.6760
C 0.2384 -2.7858 3.6017
C -1.0258 2.6764 -1.3894
N 0.0029 -0.4169 3.1591
H 0.5302 -4.9002 3.7327
H 1.6397 -1.6220 -0.9782
H 2.2493 -2.0897 1.6102
H 0.8083 0.3866 0.3385
H 1.8532 -1.3780 3.6125
H -0.7852 0.0979 -0.3522
H -0.8286 -2.7386 3.3781
H 0.9910 2.6580 -0.7510
H -0.3988 -0.3778 4.0869
H 0.3475 -2.7775 4.6892
C -3.1805 2.0388 -2.0980
H 1.7230 -3.8785 0.4284
Cl -0.4218 -2.2196 -1.9050
C 0.6846 0.7945 -1.7733
O -1.8015 2.0159 -2.3772
H 1.8753 -4.0561 2.9731
H 1.8893 3.2561 -2.9307
C 0.9278 -1.5342 3.0438
H -3.6760 1.4771 -2.8850
C 0.7756 -4.0958 3.0407
H -3.5811 3.0565 -2.0831
H -2.0001 4.5686 -1.8690
C 0.6158 -1.4784 -0.6277
H 1.7490 0.6371 -1.9749
C 0.4259 -2.2094 0.7069
H 0.4873 0.4545 2.9889
H -0.3987 4.7658 -3.6143
C 0.6430 -3.7162 0.5977
H 0.7254 5.2520 -2.3638
H 0.2315 -5.4190 1.6002
H -3.3922 1.5667 -1.1332
H 0.1136 -4.1094 -0.2666
C -1.0168 4.1916 -1.5922
C 0.4326 2.2850 -1.6182
H -1.3910 2.3906 -0.3963
H 0.4696 2.6010 -3.7391
C 0.2868 0.0003 -0.5384
H -0.5890 -2.0118 1.0572
N 1.3616 -1.6078 1.6588
N 0.1476 -4.4266 1.7667
H -0.7406 4.6723 -0.6524
H 0.1354 0.4327 -2.6422
C 0.8120 3.1206 -2.8439

Structure: CO[C@@H]1CCC[C@@H]1CC[C@H](Cl)[C@H]1CNCC[C@H](N)N1

36
C16H18N2
N 0.6696 -4.0224 4.5674
N 0.3454 -2.4820 6.1290
C -0.0887 -1.0110 2.8833
H -0.1132 0.4062 -4.3051
C 0.2570 1.6558 -1.2034
C 0.2634 2.4313 -3.6455
H 1.1357 3.0852 -3.5570
H -0.1422 -0.3591 -1.8689
H -0.9396 2.5772 0.3113
H -1.9077 0.9657 -3.0591
H -2.2866 0.1705 -0.9174
H -0.3758 2.8659 -4.4175
C 0.1243 -1.7827 3.7951
H 1.2938 -0.2007 -0.8801
C -0.3370 -0.1329 1.8645
C 0.3708 -2.7159 4.8303
C 0.7417 1.0442 -4.0647
H -2.9937 1.6984 -0.4363
C -0.8355 1.5782 -0.1211
C -0.5611 0.6510 0.9660
H 1.1222 2.2172 -0.8420
C 0.7242 0.2814 -1.6757
H 2.4450 0.9931 -2.7530
H 1.0883 -5.6955 5.8413
C -0.4762 2.4228 -2.3112
C -1.8761 1.7829 -2.3387
H 1.8980 -0.5959 -3.2603
H 1.3370 1.1229 -4.9754
C 0.6384 -3.6844 6.7169
C 0.8429 -4.6525 5.7698
C -2.1256 1.2472 -0.9121
H 0.7435 -4.4292 3.6530
C 1.5524 0.3913 -2.9509
H -0.5894 3.4572 -1.9726
H -2.6306 2.5055 -2.6460
H 0.6853 -3.7870 7.7861

Structure: C(C#C[C@@H]1CC[C@@H]2CCCC[C@@H]21)#Cc1ncc[nH]1